Bond strengths (computed, isolated molecules, 298.15 K, machine-learned potential, ±0.5 kcal/mol):

**O=COC(=O)C1CCS1**

bond: radicals formed | bond dissociation enthalpy (kcal/mol)
C-H: O=COC(=O)C1[CH]CS1 + hydrogen atom ([H]) | 101.1
C-H: O=[C]OC(=O)C1CCS1 + hydrogen atom ([H]) | 97.9
C-H: O=COC(=O)C1C[CH]S1 + hydrogen atom ([H]) | 94.9
C-O: [O]C=O + O=[C]C1CCS1 | 94.6
C-O: formyl radical ([CH]=O) + [O]C(=O)C1CCS1 | 89.6
C-C: O=[C]OC=O + [CH]1CCS1 | 86.7
C-H: O=COC(=O)[C]1CCS1 + hydrogen atom ([H]) | 82.6

**CC1CCCC1NO**

C-H: [CH2]C1CCCC1NO + hydrogen atom ([H]) | 101.1
C-H: CC1CC[CH]C1NO + hydrogen atom ([H]) | 97.0
C-H: CC1[CH]CCC1NO + hydrogen atom ([H]) | 96.9
C-H: CC1C[CH]CC1NO + hydrogen atom ([H]) | 96.6
C-H: C[C]1CCCC1NO + hydrogen atom ([H]) | 94.8
C-H: CC1CCC[C]1NO + hydrogen atom ([H]) | 92.7
C-C: methyl radical ([CH3]) + ONC1[CH]CCC1 | 87.2
N-H: CC1CCCC1[N]O + hydrogen atom ([H]) | 81.1
O-H: CC1CCCC1N[O] + hydrogen atom ([H]) | 74.6
C-N: CC1[CH]CCC1 + [NH]O | 68.4
N-O: CC1CCCC1[NH] + hydroxyl radical ([OH]) | 63.2

**C#Cc1ncn[nH]1**

C-C: [C]#C + [c]1ncn[nH]1 | 143.5
C-H: [C]#Cc1ncn[nH]1 + hydrogen atom ([H]) | 132.4
C-H: C#Cc1n[c]n[nH]1 + hydrogen atom ([H]) | 119.0
N-H: C#CC1=NC=N[N]1 + hydrogen atom ([H]) | 105.1

**NC(=O)CC=C=CC=O**

N-H: [NH]C(=O)CC=C=CC=O + hydrogen atom ([H]) | 112.4
C-N: amino radical ([NH2]) + O=[C]CC=C=CC=O | 99.0
C-H: NC(=O)CC=C=[C]C=O + hydrogen atom ([H]) | 92.0
C-H: NC(=O)CC=C=C[C]=O + hydrogen atom ([H]) | 91.4
C-H: NC(=O)[CH]C=C=CC=O + hydrogen atom ([H]) | 83.5
C-H: NC(=O)C[C]=C=CC=O + hydrogen atom ([H]) | 82.9
C-C: [CH]=C=CCC(N)=O + formyl radical ([CH]=O) | 75.3
C-C: N[C]=O + [CH2]C=C=CC=O | 74.3
C-C: [CH2]C(N)=O + [CH]=C=CC=O | 74.0

**OCC1CCN(S)CC1**

O-H: [O]CC1CCN(S)CC1 + hydrogen atom ([H]) | 104.8
C-H: OCC1[CH]CN(S)CC1 + hydrogen atom ([H]) | 100.6
C-H: OC[C]1CCN(S)CC1 + hydrogen atom ([H]) | 98.1
C-H: O[CH]C1CCN(S)CC1 + hydrogen atom ([H]) | 95.3
C-O: hydroxyl radical ([OH]) + [CH2]C1CCN(S)CC1 | 94.4
C-H: OCC1C[CH]N(S)CC1 + hydrogen atom ([H]) | 93.9
C-C: [CH2]O + SN1CC[CH]CC1 | 86.4
S-H: OCC1CCN([S])CC1 + hydrogen atom ([H]) | 70.4
N-S: OCC1CC[N]CC1 + sulfanyl radical ([SH]) | 63.5

**CC(C)C(=O)C=CCO**

C-H: CC(C)C(=O)[C]=CCO + hydrogen atom ([H]) | 108.4
C-H: CC(C)C(=O)C=[C]CO + hydrogen atom ([H]) | 106.0
O-H: CC(C)C(=O)C=CC[O] + hydrogen atom ([H]) | 105.3
C-H: [CH2]C(C)C(=O)C=CCO + hydrogen atom ([H]) | 102.2
C-C: [CH]=CC(=O)C(C)C + [CH2]O | 97.6
C-C: CC(C)[C]=O + [CH]=CCO | 96.0
C-H: C[C](C)C(=O)C=CCO + hydrogen atom ([H]) | 88.0
C-C: isopropyl radical (C[CH]C) + O=[C]C=CCO | 81.6
C-C: methyl radical ([CH3]) + C[CH]C(=O)C=CCO | 79.4
C-O: [CH2]C=CC(=O)C(C)C + hydroxyl radical ([OH]) | 76.2
C-H: CC(C)C(=O)C=C[CH]O + hydrogen atom ([H]) | 67.1